## Conformers, computed (gas phase, atoms numbered as in the SMILES, hydrogens last, machine-learned potential, ±0.4 kJ/mol)

### C(#Cc1cccc2[nH]cnc12)c1c2c(cc3cccnc13)CC2

conformer: shape, ΔE (kJ/mol)
1: differs in other angles, 0.0
2: differs in other angles, 0.1

### CC(=O)N[C@@H](O)CCS(=O)(=O)C[C@@]1(C)CCNC[C@@H]1N

1: C1-C2-N4-C5 -179°; C2-N4-C5-O6 55°; N4-C5-O6-H26 -58°; N4-C5-C7-C8 -66°; C5-C7-C8-S9 106°; C12 on C13 equatorial; C14 on C13 axial; N20 on C19 equatorial; hydrogen bond N4-H···O10 1.91 Å; hydrogen bond O6-H···O3 2.02 Å, 0.0
2: C1-C2-N4-C5 180°; C2-N4-C5-O6 57°; N4-C5-O6-H26 -60°; N4-C5-C7-C8 -66°; C5-C7-C8-S9 -125°; C12 on C13 equatorial; C14 on C13 axial; N20 on C19 equatorial; hydrogen bond O6-H···O3 2.06 Å; hydrogen bond N20-H···O11 2.23 Å, 8.9
3: C1-C2-N4-C5 167°; C2-N4-C5-O6 55°; N4-C5-O6-H26 -53°; N4-C5-C7-C8 48°; C5-C7-C8-S9 51°; C12 on C13 equatorial; C14 on C13 axial; N20 on C19 equatorial; hydrogen bond O6-H···O3 1.89 Å, 21.2
4: C1-C2-N4-C5 176°; C2-N4-C5-O6 156°; N4-C5-O6-H26 -56°; N4-C5-C7-C8 -29°; C5-C7-C8-S9 -64°; C12 on C13 equatorial; C14 on C13 axial; N20 on C19 equatorial; hydrogen bond N4-H···O11 2.07 Å; hydrogen bond N20-H···O11 2.22 Å, 23.7
5: C1-C2-N4-C5 164°; C2-N4-C5-O6 61°; N4-C5-O6-H26 -57°; N4-C5-C7-C8 52°; C5-C7-C8-S9 51°; C12 on C13 equatorial; C14 on C13 axial; N20 on C19 equatorial; hydrogen bond O6-H···O3 1.95 Å, 24.7

### CN(C)[C@@H]1C[C@@H](C(N)=O)CO1

1: C1-N2-C4-C5 67°; C5-C6-C7-N8 75°; C6-C7-N8-H22 178°; hydrogen bond N8-H···O11 2.12 Å, 0.0
2: C1-N2-C4-C5 -68°; C5-C6-C7-N8 69°; C6-C7-N8-H22 8°; hydrogen bond N8-H···O11 2.12 Å, 2.4
3: C1-N2-C4-C5 60°; C5-C6-C7-N8 -132°; C6-C7-N8-H22 -179°, 3.2
4: C1-N2-C4-C5 -70°; C5-C6-C7-N8 -120°; C6-C7-N8-H22 -2°, 8.3
5: C1-N2-C4-C5 -71°; C5-C6-C7-N8 -134°; C6-C7-N8-H22 0°, 8.4